Deprotonation enthalpies of OB(O)COCOCc1ccncc1 (calculated, gas phase, 298.15 K, ±0.03 eV)

| ion formed | atom | deprotonation enthalpy (eV) |
| --- | --- | --- |
| [O-]B(O)COCOCc1ccncc1 | O | 14.978 |